Calculated positions (Å) and forces (eV/Å, ±0.009), one bond to hydrogen stretched or pressed. Atoms in the order of the SMILES, hydrogens last

molecule	bond	relaxed length (Å)	length (Å)	force on H, away from its neighbour (eV/Å)	energy above the relaxed shape (eV)
CO/C=C\c1cccc(C(C)C)c1	C1–H14	1.084	1.301	-4.068	0.537

CO/C=C\c1cccc(C(C)C)c1

atom	x (Å)	y (Å)	z (Å)	Fx (eV/Å)	Fy (eV/Å)	Fz (eV/Å)
C1	-1.899	-2.632	2.441	-2.858	1.989	-0.188
O2	-0.924	-1.922	1.696	-0.248	0.048	0.044
C3	0.290	-2.528	1.668	0.044	-0.029	-0.003
C4	1.342	-2.076	0.971	-0.033	-0.008	0.020
C5	1.450	-0.902	0.107	-0.007	-0.001	-0.003
C6	2.674	-0.670	-0.536	-0.009	0.000	0.015
C7	2.836	0.421	-1.375	0.006	0.006	-0.019
C8	1.779	1.301	-1.587	0.018	0.024	-0.026
C9	0.554	1.097	-0.958	-0.032	0.025	-0.006
C10	-0.595	2.053	-1.185	0.010	0.024	0.014
C11	-1.014	2.739	0.115	0.018	-0.007	0.007
C12	-1.787	1.352	-1.832	-0.006	-0.008	-0.023
C13	0.400	-0.003	-0.116	0.017	-0.032	0.012
H14	-2.993	-1.930	2.392	3.410	-2.211	0.170
H15	-2.078	-3.616	2.006	-0.167	0.089	-0.052
H16	-1.586	-2.746	3.481	-0.148	0.137	-0.006
H17	0.374	-3.431	2.262	0.003	-0.015	0.015
H18	2.235	-2.680	1.066	-0.004	0.006	0.000
H19	3.496	-1.353	-0.372	0.009	-0.010	-0.003
H20	3.784	0.586	-1.867	0.003	0.000	0.005
H21	1.907	2.152	-2.245	0.000	-0.017	0.018
H22	-0.241	2.825	-1.873	-0.001	-0.010	-0.002
H23	-0.174	3.263	0.569	-0.007	-0.004	0.000
H24	-1.383	2.008	0.835	0.001	0.005	-0.009
H25	-1.810	3.460	-0.073	-0.009	0.003	0.003
H26	-2.590	2.064	-2.028	0.005	-0.004	0.002
H27	-1.503	0.883	-2.773	-0.003	0.001	0.007
H28	-2.180	0.575	-1.176	-0.001	-0.003	0.005
H29	-0.545	-0.173	0.376	-0.007	0.004	0.002